Distorted molecules: computed forces (eV/Å, ±0.009) and positions (Å); atoms in the order of the SMILES, hydrogens last

## NC(=O)C(=O)/C=C/[C@@H](O)[SiH3]

Energy above the relaxed shape: 1.110 eV

atom  Fx (eV/Å)  Fy (eV/Å)  Fz (eV/Å)  x (Å)   y (Å)   z (Å)
N1    -3.570     0.937      5.486      1.478   -2.031  3.157
C2    2.792      -0.832     -2.270     0.450   -1.295  2.635
O3    -0.847     -0.023     1.873      -0.473  -0.685  3.083
C4    -0.311     0.395      -1.705     0.713   -1.184  1.148
O5    -0.572     0.427      0.441      1.626   -1.794  0.600
C6    1.321      -0.156     -3.230     -0.246  -0.293  0.433
C7    -2.489     -0.052     3.562      -0.070  -0.120  -0.960
C8    -1.311     0.384      -2.162     -0.988  0.655   -1.790
O9    2.360      4.038      -2.060     -2.155  1.137   -1.158
Si10  0.998      -0.622     -0.303     -0.112  2.232   -2.421
H11   1.201      -0.823     -1.506     2.168   -2.460  2.639
H12   0.730      0.425      -2.291     1.340   -2.276  4.190
H13   0.030      -0.020     0.027      -1.039  0.198   0.971
H14   1.733      -1.035     -0.584     0.667   -0.602  -1.500
H15   1.248      0.360      2.149      -1.354  0.165   -2.826
H16   -2.374     -3.896     2.389      -2.597  0.503   -0.729
H17   -0.215     0.246      -0.133     -1.011  2.908   -3.344
H18   -0.148     -0.092     -0.077     0.346   3.098   -1.312
H19   -0.574     0.339      0.392      1.098   1.724   -3.199

## C=CC/C=C\OCC(=C)C(N)=O

Energy above the relaxed shape: 0.394 eV

atom  Fx (eV/Å)  Fy (eV/Å)  Fz (eV/Å)  x (Å)   y (Å)   z (Å)
C1    -0.221     1.247      -0.067     -2.245  1.243   1.719
C2    0.428      -0.787     1.190      -2.539  0.062   1.190
C3    1.536      1.803      -2.210     -1.893  -1.232  1.687
C4    0.171      -1.812     -1.443     -1.168  -1.875  0.528
C5    -1.089     0.290      1.356      0.053   -1.539  0.058
O6    0.264      -0.353     -0.905     0.728   -0.523  0.705
C7    0.569      1.545      0.661      1.988   -0.240  0.081
C8    0.857      -2.104     -0.990     1.904   0.363   -1.318
C9    -0.920     0.652      2.908      2.535   -0.265  -2.367
C10   0.596      -0.036     -0.448     1.100   1.583   -1.601
N11   -1.199     0.906      0.656      0.289   1.971   -0.617
O12   0.088      0.093      -0.411     1.220   2.209   -2.636
H13   -0.130     -0.316     -0.152     -1.509  1.387   2.509
H14   0.265      -0.666     0.036      -2.742  2.175   1.394
H15   -0.387     0.081      -0.487     -3.277  -0.048  0.428
H16   0.167      0.042      0.632      -1.156  -0.973  2.424
H17   -1.439     -1.152     0.909      -2.587  -1.910  2.044
H18   0.562      1.359      0.716      -1.644  -2.767  0.004
H19   -0.168     -0.049     -0.056     0.584   -2.021  -0.750
H20   -0.178     -0.838     -0.615     2.425   0.535   0.769
H21   -0.198     0.224      -0.040     2.628   -1.134  0.080
H22   0.029      0.533      -1.450     2.459   0.170   -3.310
H23   0.006      -0.065     -0.056     3.114   -1.160  -2.202
H24   0.006      -0.148     0.173      -0.012  1.322   0.088
H25   0.383      -0.447     0.092      -0.335  2.747   -0.831